Conformers (computed, gas phase, atoms numbered as in the SMILES, hydrogens last, from a machine-learned potential, ±0.4 kJ/mol)

C#CCC(=N)c1ccc(C)cc1

{"conformer": "1", "shape": "C2-C3-C4-N5 1°; C3-C4-C6-C7 180°", "energy_above_the_lowest_kj_per_mol": 0.0}
{"conformer": "2", "shape": "C2-C3-C4-N5 -112°; C3-C4-C6-C7 1°", "energy_above_the_lowest_kj_per_mol": 8.4}
{"conformer": "3", "shape": "C2-C3-C4-N5 -110°; C3-C4-C6-C7 179°", "energy_above_the_lowest_kj_per_mol": 8.4}
{"conformer": "4", "shape": "C2-C3-C4-N5 127°; C3-C4-C6-C7 153°", "energy_above_the_lowest_kj_per_mol": 9.1}
{"conformer": "5", "shape": "C2-C3-C4-N5 -126°; C3-C4-C6-C7 27°", "energy_above_the_lowest_kj_per_mol": 9.1}

C#CCCC(=N)N(C)C

{"conformer": "1", "shape": "C2-C3-C4-C5 179°; C3-C4-C5-N6 110°; C4-C5-N7-C8 -35°", "energy_above_the_lowest_kj_per_mol": 0.0}
{"conformer": "2", "shape": "C2-C3-C4-C5 180°; C3-C4-C5-N6 -6°; C4-C5-N7-C8 175°", "energy_above_the_lowest_kj_per_mol": 1.7}
{"conformer": "3", "shape": "C2-C3-C4-C5 -63°; C3-C4-C5-N6 112°; C4-C5-N7-C8 -37°", "energy_above_the_lowest_kj_per_mol": 2.9}
{"conformer": "4", "shape": "C2-C3-C4-C5 -65°; C3-C4-C5-N6 89°; C4-C5-N7-C8 33°", "energy_above_the_lowest_kj_per_mol": 4.9}
{"conformer": "5", "shape": "C2-C3-C4-C5 71°; C3-C4-C5-N6 90°; C4-C5-N7-C8 -28°", "energy_above_the_lowest_kj_per_mol": 6.1}